## Calculated enthalpies of isomers (isolated molecules, 298.15 K)

### C15H19N3O (±1.2 kJ/mol)

{"isomer": "O=C(NC1CCC1)c1ncc2c(n1)C[C@@H]1CCC[C@H]21", "delta_h_relative_to_the_lowest_isomer_listed_kj_per_mol": 0.0}
{"isomer": "O=C(NC1CCC1)c1ncc2c(n1)C[C@@H]1CCC[C@@H]21", "delta_h_relative_to_the_lowest_isomer_listed_kj_per_mol": 42.4}

### C9H13NO3 (±1 kJ/mol)

{"isomer": "C=CC/C=C/CO[C@@H](C=C)[N+](=O)[O-]", "delta_h_relative_to_the_lowest_isomer_listed_kj_per_mol": 0.0}
{"isomer": "C=CC/C=C\\CO[C@@H](C=C)[N+](=O)[O-]", "delta_h_relative_to_the_lowest_isomer_listed_kj_per_mol": 6.2}

### C4H8N2 (±1.2 kJ/mol)

{"isomer": "C[C@@H](C#N)CN", "delta_h_relative_to_the_lowest_isomer_listed_kj_per_mol": 0.0}
{"isomer": "CCNCC#N", "delta_h_relative_to_the_lowest_isomer_listed_kj_per_mol": 33.4}
{"isomer": "CCCN=C=N", "delta_h_relative_to_the_lowest_isomer_listed_kj_per_mol": 44.4}
{"isomer": "CC1=NNCC1", "delta_h_relative_to_the_lowest_isomer_listed_kj_per_mol": 70.9}
{"isomer": "[C-]#[N+]CN(C)C", "delta_h_relative_to_the_lowest_isomer_listed_kj_per_mol": 136.9}
{"isomer": "C#CCNCN", "delta_h_relative_to_the_lowest_isomer_listed_kj_per_mol": 189.3}

### C13H21FN6O2 (±1.3 kJ/mol)

{"isomer": "CC(=O)N[C@@H]1CC[C@@H]2[C@@H](O1)[C@H](NCc1nnn[nH]1)CC[C@@H]2F", "delta_h_relative_to_the_lowest_isomer_listed_kj_per_mol": 0.0}
{"isomer": "CC(=O)N[C@@H]1CC[C@@H]2[C@@H](O1)[C@H](NCc1nnn[nH]1)CC[C@H]2F", "delta_h_relative_to_the_lowest_isomer_listed_kj_per_mol": 1.9}
{"isomer": "CC(=O)N[C@@H]1CC[C@H]2[C@@H](O1)[C@@H](NCc1nnn[nH]1)CC[C@@H]2F", "delta_h_relative_to_the_lowest_isomer_listed_kj_per_mol": 9.8}
{"isomer": "CC(=O)N[C@@H]1CC[C@@H]2[C@H](O1)[C@@H](NCc1nnn[nH]1)CC[C@H]2F", "delta_h_relative_to_the_lowest_isomer_listed_kj_per_mol": 29.8}

### C6H14N2O (±0.8 kJ/mol)

{"isomer": "COC[C@@H]1C[N@@]1N(C)C", "delta_h_relative_to_the_lowest_isomer_listed_kj_per_mol": 0.0}
{"isomer": "COC[C@@H]1C[N@]1N(C)C", "delta_h_relative_to_the_lowest_isomer_listed_kj_per_mol": 8.0}

### C14H11N5O4 (±4 kJ/mol)

{"isomer": "CC(=O)c1oc(C(=O)Nc2cnccn2)cc1C(=O)NCC#N", "delta_h_relative_to_the_lowest_isomer_listed_kj_per_mol": 0.0}
{"isomer": "C=Cc1ccccc1Oc1ncn(C(=O)Nc2ncc(O)o2)n1", "delta_h_relative_to_the_lowest_isomer_listed_kj_per_mol": 103.2}
{"isomer": "O=C(O)n1nnc2c(/C=N/O)ncc([C@@H](O)c3ccccc3)c21", "delta_h_relative_to_the_lowest_isomer_listed_kj_per_mol": 191.8}
{"isomer": "O=C(O)c1occc1/N=N/c1ccccc1NCc1ncno1", "delta_h_relative_to_the_lowest_isomer_listed_kj_per_mol": 231.0}
{"isomer": "C#C[C@@H]1N[C@H]1OCc1cnncc1Oc1cc([N+](=O)[O-])ccn1", "delta_h_relative_to_the_lowest_isomer_listed_kj_per_mol": 715.9}

### C7H11FN2 (±0.8 kJ/mol)

{"isomer": "[N-]=[N+]=C[C@@H]1CCC[C@@H](F)C1", "delta_h_relative_to_the_lowest_isomer_listed_kj_per_mol": 0.0}
{"isomer": "[N-]=[N+]=C[C@@H]1CCC[C@H](F)C1", "delta_h_relative_to_the_lowest_isomer_listed_kj_per_mol": 1.3}

### C16H16N2 (±1.2 kJ/mol)

{"isomer": "Nc1ccc(/C(=C\\c2ccncc2)C2CC2)cc1", "delta_h_relative_to_the_lowest_isomer_listed_kj_per_mol": 0.0}
{"isomer": "Nc1ccc(/C(=C/c2ccncc2)C2CC2)cc1", "delta_h_relative_to_the_lowest_isomer_listed_kj_per_mol": 2.8}